Enthalpies of homolysis, calculated (isolated molecules, 298.15 K, ±1.9 kJ/mol):

**C=CCC(O)CF**

bond  radicals formed                       enthalpy of homolysis (kJ/mol)
C-C   [CH]=C (vinyl radical) + [CH2]C(O)CF  423.5
C-C   [CH2]C=C (allyl radical) + O[CH]CF    302.8
C-O   C=CC[CH]CF + [OH] (hydroxyl radical)  406.5
C-C   C=CC[CH]O + [CH2]F                    369.7
C-F   [CH2]C(O)CC=C + [F] (fluorine atom)   473.8
C-H   [CH]=CCC(O)CF + [H] (hydrogen atom)   465.0
C-H   C=[C]CC(O)CF + [H] (hydrogen atom)    451.8
C-H   C=C[CH]C(O)CF + [H] (hydrogen atom)   367.2
C-H   C=CC[C](O)CF + [H] (hydrogen atom)    396.2
O-H   C=CCC([O])CF + [H] (hydrogen atom)    452.6
C-H   C=CCC(O)[CH]F + [H] (hydrogen atom)   423.3

**C=CCC(O)CSC**

bond  radicals formed                        enthalpy of homolysis (kJ/mol)
C-C   [CH]=C (vinyl radical) + [CH2]C(O)CSC  424.4
C-C   [CH2]C=C (allyl radical) + CSC[CH]O    296.8
C-O   C=CC[CH]CSC + [OH] (hydroxyl radical)  402.9
C-C   C=CC[CH]O + [CH2]SC                    334.2
C-S   [CH2]C(O)CC=C + C[S]                   312.8
C-S   C=CCC(O)C[S] + [CH3] (methyl radical)  309.0
C-H   [CH]=CCC(O)CSC + [H] (hydrogen atom)   465.7
C-H   C=[C]CC(O)CSC + [H] (hydrogen atom)    450.9
C-H   C=C[CH]C(O)CSC + [H] (hydrogen atom)   368.1
C-H   C=CC[C](O)CSC + [H] (hydrogen atom)    388.5
O-H   C=CCC([O])CSC + [H] (hydrogen atom)    448.1
C-H   C=CCC(O)[CH]SC + [H] (hydrogen atom)   395.9
C-H   [CH2]SCC(O)CC=C + [H] (hydrogen atom)  393.1

**C=CCCC(N)O**

bond  radicals formed                        enthalpy of homolysis (kJ/mol)
C-C   [CH]=C (vinyl radical) + [CH2]CC(N)O   421.4
C-C   [CH2]C=C (allyl radical) + [CH2]C(N)O  317.5
C-C   [CH2]CC=C + N[CH]O                     364.9
C-N   C=CCC[CH]O + [NH2] (amino radical)     369.1
C-O   C=CCC[CH]N + [OH] (hydroxyl radical)   396.3
C-H   [CH]=CCCC(N)O + [H] (hydrogen atom)    467.3
C-H   C=[C]CCC(N)O + [H] (hydrogen atom)     451.5
C-H   C=C[CH]CC(N)O + [H] (hydrogen atom)    357.6
C-H   C=CC[CH]C(N)O + [H] (hydrogen atom)    421.7
C-H   C=CCC[C](N)O + [H] (hydrogen atom)     392.2
N-H   C=CCCC([NH])O + [H] (hydrogen atom)    426.1
O-H   C=CCCC(N)[O] + [H] (hydrogen atom)     442.2

**C=CCCC(O)O**

bond  radicals formed                        enthalpy of homolysis (kJ/mol)
C-C   [CH]=C (vinyl radical) + [CH2]CC(O)O   419.9
C-C   [CH2]C=C (allyl radical) + [CH2]C(O)O  320.2
C-C   [CH2]CC=C + O[CH]O                     384.4
C-O   C=CCC[CH]O + [OH] (hydroxyl radical)   417.4
C-H   [CH]=CCCC(O)O + [H] (hydrogen atom)    466.9
C-H   C=[C]CCC(O)O + [H] (hydrogen atom)     450.5
C-H   C=C[CH]CC(O)O + [H] (hydrogen atom)    354.6
C-H   C=CC[CH]C(O)O + [H] (hydrogen atom)    421.4
C-H   C=CCC[C](O)O + [H] (hydrogen atom)     404.1
O-H   C=CCCC([O])O + [H] (hydrogen atom)     440.7

**C=CCCC(O)OC**

bond  radicals formed                         enthalpy of homolysis (kJ/mol)
C-C   [CH]=C (vinyl radical) + [CH2]CC(O)OC   420.2
C-C   [CH2]C=C (allyl radical) + [CH2]C(O)OC  320.2
C-C   [CH2]CC=C + CO[CH]O                     376.2
C-O   C=CCC[CH]OC + [OH] (hydroxyl radical)   417.0
C-O   C=CCC[CH]O + C[O] (methoxy radical)     378.8
C-O   C=CCCC([O])O + [CH3] (methyl radical)   348.2
C-H   [CH]=CCCC(O)OC + [H] (hydrogen atom)    466.9
C-H   C=[C]CCC(O)OC + [H] (hydrogen atom)     450.5
C-H   C=C[CH]CC(O)OC + [H] (hydrogen atom)    359.2
C-H   C=CC[CH]C(O)OC + [H] (hydrogen atom)    421.3
C-H   C=CCC[C](O)OC + [H] (hydrogen atom)     404.5
O-H   C=CCCC([O])OC + [H] (hydrogen atom)     440.8
C-H   [CH2]OC(O)CCC=C + [H] (hydrogen atom)   405.6

**CC#CC(O)CC(=O)O**

bond  radicals formed                            enthalpy of homolysis (kJ/mol)
C-C   [CH3] (methyl radical) + [C]#CC(O)CC(=O)O  526.6
C-C   [C]#CC + O=C(O)C[CH]O                      493.0
C-O   CC#C[CH]CC(=O)O + [OH] (hydroxyl radical)  351.4
C-C   CC#C[CH]O + [CH2]C(=O)O                    303.5
C-C   [CH2]C(O)C#CC + O=[C]O                     398.9
C-O   CC#CC(O)C[C]=O + [OH] (hydroxyl radical)   460.9
C-H   [CH2]C#CC(O)CC(=O)O + [H] (hydrogen atom)  381.7
C-H   CC#C[C](O)CC(=O)O + [H] (hydrogen atom)    353.2
O-H   CC#CC([O])CC(=O)O + [H] (hydrogen atom)    456.9
C-H   CC#CC(O)[CH]C(=O)O + [H] (hydrogen atom)   406.0
O-H   CC#CC(O)CC([O])=O + [H] (hydrogen atom)    465.1